Geometry, calculated (isolated molecules, Å, at the energy minimum):

30
C9H17NO2S
H 0.0262 3.8345 0.3650
N -0.8415 -2.9159 -0.8699
H -1.6681 -0.9246 0.9687
H 0.5147 3.5153 2.0646
C 0.6297 0.9246 0.6030
H 0.3717 2.1917 -1.1482
C -0.6794 -1.3642 1.1147
H -0.8721 -0.2146 -1.3593
H -0.1144 -2.1835 -2.6789
H 1.1108 -2.5251 -1.4627
H 1.3357 -1.0641 0.5181
H 2.0558 2.0172 -0.6654
H 2.1599 -0.2032 -1.6444
O -1.1141 1.3147 2.5223
H -0.4793 -1.3603 2.1866
H -1.1581 4.0048 1.6868
C 0.3669 -0.5768 0.3421
H 1.3592 1.0648 1.4009
C -0.2870 3.4579 1.3336
O -1.8403 1.7184 0.1817
C 0.1134 -2.0991 -1.6159
H 0.2924 -3.2646 0.8246
H -1.4423 -3.3913 1.0595
S -0.8216 1.7760 1.1947
C 0.1142 -0.6493 -1.1615
C 1.1826 0.2817 -1.7123
H 1.0232 0.5716 -2.7497
H -1.7813 -2.6259 -1.1130
C -0.6663 -2.7995 0.5757
C 1.1093 1.4888 -0.7613
SMILES: CS(=O)(=O)[C@@H]1CC[C@H]2CNCC[C@@H]21

30
C9H17NO2S
C 1.2673 1.6824 1.5852
H 0.7221 -0.3723 1.7888
H 2.2874 1.6085 1.9644
S -1.6305 -2.0121 0.0437
H -1.3311 0.4498 0.9174
C 0.9584 -1.3504 -0.7007
H 1.0405 -2.2546 -0.0960
H -2.2429 -4.1259 -0.6672
O -2.9546 -1.4652 -0.0544
H 2.0713 0.5218 -0.7833
C -0.4895 0.4395 0.2218
H 1.5577 3.6021 0.9875
H -0.8582 3.0981 0.9406
C -0.1536 2.9286 0.1109
H -0.1856 3.8036 -0.5371
H 0.0921 1.5830 -1.5203
C -0.4975 -0.8325 -0.6563
H 0.6093 1.8993 2.4406
H -0.5306 -3.8005 -1.0490
H -0.9042 -0.6176 -1.6456
H -1.5898 1.7928 -1.0372
H 2.7125 -0.6260 0.3902
C 0.8450 0.3529 0.9800
N 1.2125 2.7419 0.5853
C -1.5379 -3.3944 -1.0552
H 1.2711 -1.5938 -1.7144
O -1.1308 -2.4297 1.3249
H -1.8349 -3.0766 -2.0509
C 1.7961 -0.2409 -0.0549
C -0.5714 1.6884 -0.6588
SMILES: CS(=O)(=O)[C@@H]1CC[C@H]2CNCC[C@H]21

20
C6H7ClFNO2S2
O 2.6496 1.1203 0.5894
C -1.9415 1.5550 0.0248
C -1.0366 0.3950 -0.2302
H 1.9120 -1.2082 -0.2757
H 0.6665 2.7968 2.3162
C 0.1298 -3.2124 -1.2845
S 1.3078 1.6067 0.5742
H 1.1821 -3.4738 -1.2205
C 0.8643 -0.9664 -0.3683
H 1.3894 1.3560 2.7865
C -0.0918 -1.8171 -0.8405
H -2.9692 1.3127 -0.2349
C 0.3175 0.2974 -0.0208
Cl -0.3650 -3.4621 -2.9746
H -1.6187 2.4152 -0.5581
H -1.9037 1.8312 1.0781
F -0.5819 -4.0911 -0.5148
N 0.7806 1.8117 2.1211
S -1.6433 -1.0758 -0.8592
O 0.9523 2.8089 -0.1084
SMILES: Cc1sc([C@@H](F)Cl)cc1S(N)(=O)=O

17
C7H7N3
C 0.3006 0.7798 -1.0156
C -0.3270 -0.0712 -0.1140
N -2.5143 0.9090 -0.6288
N 3.3405 -1.9347 2.3755
C 0.4818 -0.7763 0.7722
N 2.4770 0.2135 -0.1584
C 2.7045 -1.3297 1.6214
H -2.1242 -0.5327 0.9189
H -3.4901 0.6980 -0.7805
H 2.1941 1.5442 -1.6892
C 1.8599 -0.6007 0.7046
H -2.4755 1.6745 0.0312
C -1.8225 -0.2574 -0.0972
H -2.0651 -1.1078 -0.7371
H -0.2881 1.3530 -1.7159
H 0.0605 -1.4466 1.5089
C 1.6882 0.8852 -0.9963
SMILES: N#Cc1cc(CN)ccn1

25
C9H13NO2
C 0.1181 -1.8076 2.4278
C -0.8355 -0.6347 -1.4814
H -0.2590 -1.1437 3.2006
C -1.2465 0.6315 -1.5172
H -1.1126 2.2122 2.0109
H 1.1313 -2.1252 2.6890
H -2.2800 0.8541 -1.7514
H -1.5410 -1.4314 -1.6871
C -0.7891 2.5452 0.0464
C 0.5908 -1.8740 0.1405
C 1.4918 0.1307 -1.0411
H 2.5462 -0.0874 -0.9162
C 0.5658 -1.0449 -1.1407
H -0.5245 -2.6901 2.3658
H -0.0381 -2.7650 0.0231
H 0.9366 -1.7176 -1.9235
C -0.3546 1.8016 -1.2265
N -0.9481 1.7545 1.1333
O -0.9649 3.7493 0.0584
C 1.0853 1.3979 -1.0876
H 1.8056 2.2014 -0.9976
H -0.6517 0.7891 1.1225
H 1.6144 -2.2053 0.3533
H -0.4514 2.5501 -2.0144
O 0.1112 -1.0906 1.2129
SMILES: COC[C@H]1C=C[C@@H](C(N)=O)C=C1

25
C9H13NO2
C 0.4416 -0.7110 -1.2422
H 2.3214 -1.6425 -1.1744
C 3.3888 0.3187 0.3888
O 4.4425 -0.2836 0.3275
H -4.0766 -1.0968 0.8689
O -2.9100 0.3310 -0.0751
N 3.2913 1.6598 0.2144
C 1.0093 0.4435 1.2717
H 4.1131 2.1615 -0.0673
H 2.3371 -1.2293 1.3069
H -0.7968 1.0181 -1.3045
H 0.1984 -1.1566 -2.1998
H -4.5046 -0.7607 -0.8230
C 2.0638 -0.4111 0.6362
C -4.1496 -0.3123 0.1099
H -4.8606 0.4396 0.4388
C -0.1646 0.7211 0.7014
C -1.9152 -0.5736 -0.4946
H -1.8050 -1.3869 0.2338
H 2.3947 2.1074 0.1771
H -0.8844 1.3406 1.2204
C 1.6160 -0.9890 -0.6775
H -2.1905 -1.0184 -1.4595
C -0.5956 0.1794 -0.6279
H 1.2356 0.8510 2.2498
SMILES: COC[C@H]1C=C[C@H](C(N)=O)C=C1